Calculated positions (Å), a relaxed molecule. Atoms in the order of the SMILES, hydrogens last

atom,x (Å),y (Å),z (Å)
O1,1.89,-0.36,1.23
C2,1.65,-1.26,0.51
F3,2.58,-2.20,0.25
C4,0.37,-1.56,-0.21
C5,-0.66,-0.47,0.05
C6,-0.24,0.84,-0.57
O7,0.57,0.90,-1.47
C8,-0.81,2.12,0.00
Cl9,-2.54,1.97,0.40
H10,0.02,-2.53,0.12
H11,0.60,-1.64,-1.27
H12,-1.62,-0.75,-0.38
H13,-0.83,-0.33,1.12
H14,-0.68,2.92,-0.71
H15,-0.28,2.35,0.93

Bonds of each atom but hydrogen, with their lengths:
O1: C2 1.18
C2: O1 1.18, F3 1.35, C4 1.50
F3: C2 1.35
C4: C2 1.50, C5 1.52, H10 1.08, H11 1.09
C5: C4 1.52, C6 1.51, H12 1.09, H13 1.09
C6: C5 1.51, O7 1.21, C8 1.51
O7: C6 1.21
C8: C6 1.51, Cl9 1.78, H14 1.08, H15 1.09
Cl9: C8 1.78

Double bonds: O1=C2, C6=O7

SMILES: O=C(F)CCC(=O)CCl